# Electron affinities of radicals (computed, gas phase, 298.15 K, ±0.02 eV)

| radical | anion | electron affinity (eV) |
| --- | --- | --- |
| CC([O])C(O)Cc1ccccc1 | CC([O-])C(O)Cc1ccccc1 | 2.640 |
| CC(O)C([O])Cc1ccccc1 | CC(O)C([O-])Cc1ccccc1 | 2.756 |